**Calculated bond dissociation enthalpies (isolated molecules, 298.15 K, some bonds left out, ±2 kJ/mol)**

O=C(O)c1ccc2nc(Br)[nH]c2c1

bond: radicals formed; bond dissociation enthalpy (kJ/mol)
C-Br: O=C(O)c1ccc2n[c][nH]c2c1 + bromine atom ([Br]); 349.1
N-H: O=C(O)c1ccc2c(c1)[N]C(Br)=N2 + hydrogen atom ([H]); 417.5
C-C: O=[C]O + Brc1nc2cc[c]cc2[nH]1; 451.7
O-H: [O]C(=O)c1ccc2nc(Br)[nH]c2c1 + hydrogen atom ([H]); 458.2
C-O: O=[C]c1ccc2nc(Br)[nH]c2c1 + hydroxyl radical ([OH]); 458.4
C-H: O=C(O)c1[c]cc2nc(Br)[nH]c2c1 + hydrogen atom ([H]); 478.1
C-H: O=C(O)c1[c]c2[nH]c(Br)nc2cc1 + hydrogen atom ([H]); 481.5
C-H: O=C(O)c1c[c]c2nc(Br)[nH]c2c1 + hydrogen atom ([H]); 482.1

CC(=O)NCS(C)=O

C-S: [CH2]NC(C)=O + C[S]=O; 207.1
C-S: CC(=O)NC[S]=O + methyl radical ([CH3]); 238.2
C-C: methyl radical ([CH3]) + CS(=O)CN[C]=O; 376.0
C-H: CC(=O)N[CH]S(C)=O + hydrogen atom ([H]); 387.6
C-N: acetyl radical (C[C]=O) + CS(=O)C[NH]; 404.9
C-N: CC([NH])=O + [CH2]S(C)=O; 407.1
C-H: [CH2]C(=O)NCS(C)=O + hydrogen atom ([H]); 411.2
C-H: [CH2]S(=O)CNC(C)=O + hydrogen atom ([H]); 424.8

CCc1ccc(-c2ccc(Cl)cc2)o1

C-C: methyl radical ([CH3]) + [CH2]c1ccc(-c2ccc(Cl)cc2)o1; 304.8
C-H: C[CH]c1ccc(-c2ccc(Cl)cc2)o1 + hydrogen atom ([H]); 347.4
C-Cl: CCc1ccc(-c2cc[c]cc2)o1 + chlorine atom ([Cl]); 407.2
C-H: [CH2]Cc1ccc(-c2ccc(Cl)cc2)o1 + hydrogen atom ([H]); 427.3
C-C: ethyl radical ([CH2]C) + Clc1ccc(-c2cc[c]o2)cc1; 469.6
C-H: CCc1ccc(-c2[c]cc(Cl)cc2)o1 + hydrogen atom ([H]); 472.5
C-H: CCc1ccc(-c2c[c]c(Cl)cc2)o1 + hydrogen atom ([H]); 478.5
C-H: CCc1c[c]c(-c2ccc(Cl)cc2)o1 + hydrogen atom ([H]); 499.5
C-H: CCc1[c]cc(-c2ccc(Cl)cc2)o1 + hydrogen atom ([H]); 501.6
C-C: CCc1cc[c]o1 + Clc1cc[c]cc1; 537.3

O=CC1CC(F)OC1=O

C-C: formyl radical ([CH]=O) + O=C1[CH]CC(F)O1; 323.4
C-H: O=C[C]1CC(F)OC1=O + hydrogen atom ([H]); 373.3
C-H: O=[C]C1CC(F)OC1=O + hydrogen atom ([H]); 386.6
C-H: O=CC1[CH]C(F)OC1=O + hydrogen atom ([H]); 427.7
C-H: O=CC1C[C](F)OC1=O + hydrogen atom ([H]); 429.1
C-F: O=CC1C[CH]OC1=O + fluorine atom ([F]); 493.0

COc1cncc(Cc2cc(O)cc3cccc(S(C)(=O)=O)c23)c1

C-O: methyl radical ([CH3]) + CS(=O)(=O)c1cccc2cc(O)cc(Cc3cncc([O])c3)c12; 275.7
C-S: COc1cncc(Cc2cc(O)cc3cccc([S](=O)=O)c23)c1 + methyl radical ([CH3]); 279.2
C-S: COc1cncc(Cc2cc(O)cc3ccc[c]c23)c1 + C[S](=O)=O; 296.3
C-C: [CH2]c1cncc(OC)c1 + CS(=O)(=O)c1cccc2cc(O)c[c]c12; 339.8
C-H: COc1cncc([CH]c2cc(O)cc3cccc(S(C)(=O)=O)c23)c1 + hydrogen atom ([H]); 358.9
O-H: COc1cncc(Cc2cc([O])cc3cccc(S(C)(=O)=O)c23)c1 + hydrogen atom ([H]); 366.0
C-C: COc1c[c]cnc1 + [CH2]c1cc(O)cc2cccc(S(C)(=O)=O)c12; 372.0
C-H: [CH2]Oc1cncc(Cc2cc(O)cc3cccc(S(C)(=O)=O)c23)c1 + hydrogen atom ([H]); 411.3
C-O: methoxy radical (C[O]) + CS(=O)(=O)c1cccc2cc(O)cc(Cc3c[c]cnc3)c12; 428.3
C-H: [CH2]S(=O)(=O)c1cccc2cc(O)cc(Cc3cncc(OC)c3)c12 + hydrogen atom ([H]); 433.7
C-H: COc1[c]ncc(Cc2cc(O)cc3cccc(S(C)(=O)=O)c23)c1 + hydrogen atom ([H]); 447.6
C-H: COc1cn[c]c(Cc2cc(O)cc3cccc(S(C)(=O)=O)c23)c1 + hydrogen atom ([H]); 450.8
C-H: COc1cncc(Cc2cc(O)cc3cc[c]c(S(C)(=O)=O)c23)c1 + hydrogen atom ([H]); 461.4
C-H: COc1[c]c(Cc2cc(O)cc3cccc(S(C)(=O)=O)c23)cnc1 + hydrogen atom ([H]); 469.2
C-O: COc1cncc(Cc2c[c]cc3cccc(S(C)(=O)=O)c23)c1 + hydroxyl radical ([OH]); 470.6
C-H: COc1cncc(Cc2cc(O)cc3[c]ccc(S(C)(=O)=O)c23)c1 + hydrogen atom ([H]); 472.6
C-H: COc1cncc(Cc2cc(O)cc3c[c]cc(S(C)(=O)=O)c23)c1 + hydrogen atom ([H]); 475.4
C-H: COc1cncc(Cc2[c]c(O)cc3cccc(S(C)(=O)=O)c23)c1 + hydrogen atom ([H]); 475.8
C-H: COc1cncc(Cc2cc(O)[c]c3cccc(S(C)(=O)=O)c23)c1 + hydrogen atom ([H]); 478.2

N#Cc1ccc(CCCN)cc1

C-C: [CH2]c1ccc(C#N)cc1 + [CH2]CN; 326.6
C-C: [CH2]Cc1ccc(C#N)cc1 + [CH2]N; 349.5
C-N: [CH2]CCc1ccc(C#N)cc1 + amino radical ([NH2]); 362.1
C-H: N#Cc1ccc([CH]CCN)cc1 + hydrogen atom ([H]); 367.5
C-H: N#Cc1ccc(CC[CH]N)cc1 + hydrogen atom ([H]); 385.4
C-H: N#Cc1ccc(C[CH]CN)cc1 + hydrogen atom ([H]); 416.2
N-H: N#Cc1ccc(CCC[NH])cc1 + hydrogen atom ([H]); 417.1
C-C: N#Cc1cc[c]cc1 + [CH2]CCN; 438.2
C-H: N#Cc1c[c]c(CCCN)cc1 + hydrogen atom ([H]); 472.9
C-H: N#Cc1[c]cc(CCCN)cc1 + hydrogen atom ([H]); 477.5
C-C: [C]#N + NCCCc1cc[c]cc1; 564.0

CS(=O)(=O)OCC(=O)NCCN

C-C: [CH2]NC(=O)COS(C)(=O)=O + [CH2]N; 323.0
C-S: methyl radical ([CH3]) + NCCNC(=O)CO[S](=O)=O; 327.5
O-S: C[S](=O)=O + NCCNC(=O)C[O]; 332.4
C-O: CS([O])(=O)=O + [CH2]C(=O)NCCN; 349.4
C-C: [CH2]OS(C)(=O)=O + NCCN[C]=O; 365.0
C-N: [CH2]CNC(=O)COS(C)(=O)=O + amino radical ([NH2]); 365.4
C-H: CS(=O)(=O)OCC(=O)NC[CH]N + hydrogen atom ([H]); 380.3
C-H: CS(=O)(=O)OCC(=O)N[CH]CN + hydrogen atom ([H]); 388.7
C-H: CS(=O)(=O)O[CH]C(=O)NCCN + hydrogen atom ([H]); 398.4
C-N: CS(=O)(=O)OC[C]=O + [NH]CCN; 416.1
C-N: CS(=O)(=O)OCC([NH])=O + [CH2]CN; 417.7
N-H: CS(=O)(=O)OCC(=O)NCC[NH] + hydrogen atom ([H]); 420.6
C-H: [CH2]S(=O)(=O)OCC(=O)NCCN + hydrogen atom ([H]); 437.7
N-H: CS(=O)(=O)OCC(=O)[N]CCN + hydrogen atom ([H]); 451.8

CC1CCCC1F

C-C: methyl radical ([CH3]) + FC1[CH]CCC1; 364.2
C-H: C[C]1CCCC1F + hydrogen atom ([H]); 396.4
C-H: CC1C[CH]CC1F + hydrogen atom ([H]); 404.6
C-H: CC1CC[CH]C1F + hydrogen atom ([H]); 407.4
C-H: CC1[CH]CCC1F + hydrogen atom ([H]); 408.6
C-H: CC1CCC[C]1F + hydrogen atom ([H]); 411.0
C-H: [CH2]C1CCCC1F + hydrogen atom ([H]); 424.9
C-F: CC1[CH]CCC1 + fluorine atom ([F]); 472.2